Computed deprotonation enthalpies (gas phase, 298.15 K, ±2 kJ/mol):

CS(=O)C1COC(=O)C1C(F)F:

| ion formed | atom | deprotonation enthalpy (kJ/mol) |
| --- | --- | --- |
| CS(=O)C1COC(=O)[C-]1C(F)F | C | 1404 |
| CS(=O)[C-]1COC(=O)C1C(F)F | C | 1483 |
| [CH2-]S(=O)C1COC(=O)C1C(F)F | C | 1500 |

CS(=O)C1COC(=O)C1Cl:

| ion formed | atom | deprotonation enthalpy (kJ/mol) |
| --- | --- | --- |
| CS(=O)C1COC(=O)[C-]1Cl | C | 1431 |
| [CH2-]S(=O)C1COC(=O)C1Cl | C | 1501 |